Conformers, computed (isolated molecules, atoms numbered as in the SMILES, hydrogens last, machine-learned potential, ±0.4 kJ/mol):

COc1cc(C[C@]23CCCC[C@@H]2OCCC3)cs1:

conformer	shape	energy above the lowest (kJ/mol)
1	C1-O2-C3-C4 0°; C4-C5-C6-C7 -89°; C5-C6-C7-C8 -66°; C6 on C7 axial; C16 on C7 equatorial; O13 on C12 equatorial; C6 on C7 axial; C8 on C7 equatorial; C11 on C12 equatorial	0.0
2	C1-O2-C3-C4 -177°; C4-C5-C6-C7 -91°; C5-C6-C7-C8 -66°; C6 on C7 axial; C16 on C7 equatorial; O13 on C12 equatorial; C6 on C7 axial; C8 on C7 equatorial; C11 on C12 equatorial	3.2
3	C1-O2-C3-C4 175°; C4-C5-C6-C7 -88°; C5-C6-C7-C8 -64°; C6 on C7 axial; C16 on C7 equatorial; O13 on C12 equatorial; C6 on C7 axial; C8 on C7 equatorial; C11 on C12 equatorial	3.2
4	C1-O2-C3-C4 -95°; C4-C5-C6-C7 82°; C5-C6-C7-C8 -65°; C6 on C7 axial; C16 on C7 equatorial; O13 on C12 equatorial; C6 on C7 axial; C8 on C7 equatorial; C11 on C12 equatorial	8.0
5	C1-O2-C3-C4 1°; C4-C5-C6-C7 -77°; C5-C6-C7-C8 -166°; C6 on C7 axial; C16 on C7 equatorial; O13 on C12 equatorial; C6 on C7 axial; C8 on C7 equatorial; C11 on C12 equatorial	10.5

N#CCCC(=O)CCl:

conformer	shape	energy above the lowest (kJ/mol)
1	C2-C3-C4-C5 179°; C3-C4-C5-O6 6°; C4-C5-C7-Cl8 -30°	0.0
2	C2-C3-C4-C5 70°; C3-C4-C5-O6 16°; C4-C5-C7-Cl8 -37°	0.7
3	C2-C3-C4-C5 -180°; C3-C4-C5-O6 0°; C4-C5-C7-Cl8 180°	4.8
4	C2-C3-C4-C5 55°; C3-C4-C5-O6 -138°; C4-C5-C7-Cl8 50°	6.4

COP(=O)(OC)c1ccc(OC(C)=O)cc1:

conformer	shape	energy above the lowest (kJ/mol)
1	C1-O2-P3-O4 51°; O2-P3-O5-C6 172°; O2-P3-C7-C8 53°; C9-C10-O11-C12 119°; C10-O11-C12-C13 179°	0.0
2	C1-O2-P3-O4 45°; O2-P3-O5-C6 -75°; O2-P3-C7-C8 -50°; C9-C10-O11-C12 -55°; C10-O11-C12-C13 -179°	0.3
3	C1-O2-P3-O4 -53°; O2-P3-O5-C6 -170°; O2-P3-C7-C8 127°; C9-C10-O11-C12 -54°; C10-O11-C12-C13 180°	0.7
4	C1-O2-P3-O4 -49°; O2-P3-O5-C6 175°; O2-P3-C7-C8 -129°; C9-C10-O11-C12 -92°; C10-O11-C12-C13 180°	2.1

CO[C@@H]1C=C[C@H](C2CCC2)C=C1:

conformer	shape	energy above the lowest (kJ/mol)
1	C1-O2-C3-C4 63°; C5-C6-C7-C8 170°	0.0
2	C1-O2-C3-C4 65°; C5-C6-C7-C8 -72°	2.7
3	C1-O2-C3-C4 -160°; C5-C6-C7-C8 171°	5.1
4	C1-O2-C3-C4 64°; C5-C6-C7-C8 -176°	5.6
5	C1-O2-C3-C4 63°; C5-C6-C7-C8 167°	5.6

COc1cc2nnsc2c(NO)c1S(N)(=O)=O:

conformer	shape	energy above the lowest (kJ/mol)
1	C1-O2-C3-C4 9°; C9-C10-N11-O12 31°; C10-N11-O12-H23 -128°; C10-C13-S14-N15 129°; C13-S14-N15-H24 59°; hydrogen bond N11-H···O16 1.85 Å	0.0
2	C1-O2-C3-C4 74°; C9-C10-N11-O12 32°; C10-N11-O12-H23 -128°; C10-C13-S14-N15 127°; C13-S14-N15-H24 57°; hydrogen bond N11-H···O16 1.87 Å	3.1
3	C1-O2-C3-C4 4°; C9-C10-N11-O12 31°; C10-N11-O12-H23 -127°; C10-C13-S14-N15 127°; C13-S14-N15-H24 -138°; hydrogen bond N11-H···O16 1.86 Å	5.2
4	C1-O2-C3-C4 -71°; C9-C10-N11-O12 -32°; C10-N11-O12-H23 128°; C10-C13-S14-N15 -123°; C13-S14-N15-H24 145°; hydrogen bond N11-H···O17 1.89 Å	10.1

CP(C)C[C@H](CN)CCl:

conformer	shape	energy above the lowest (kJ/mol)
1	C1-P2-C4-C5 77°; P2-C4-C5-C6 -168°; C4-C5-C6-N7 -177°; C5-C6-N7-H21 81°; C4-C5-C8-Cl9 67°	0.0
2	C1-P2-C4-C5 -167°; P2-C4-C5-C6 -64°; C4-C5-C6-N7 -60°; C5-C6-N7-H21 -158°; C4-C5-C8-Cl9 -171°	4.3
3	C1-P2-C4-C5 163°; P2-C4-C5-C6 -173°; C4-C5-C6-N7 -180°; C5-C6-N7-H21 -52°; C4-C5-C8-Cl9 65°	4.3
4	C1-P2-C4-C5 -162°; P2-C4-C5-C6 64°; C4-C5-C6-N7 170°; C5-C6-N7-H21 -72°; C4-C5-C8-Cl9 -64°	4.9
5	C1-P2-C4-C5 165°; P2-C4-C5-C6 60°; C4-C5-C6-N7 170°; C5-C6-N7-H21 173°; C4-C5-C8-Cl9 -64°	5.4